## Computed bonds broken and formed (isolated molecules, 298.15 K, bond dissociation enthalpies in kJ/mol, from a machine-learned potential, ±3 kJ/mol)

C=CCNC=Cc1ccc(OC)cc1 + S -> COc1ccc(S)cc1 + C=CCNC=C; broken C-C in C=CCNC=Cc1ccc(OC)cc1 494, S-H in S 380; formed C-S in COc1ccc(S)cc1 369, C-H in C=CCNC=C 471; ΔH 874 - 840 = 34 kJ/mol

CC(=O)c1cc(Cc2ccccc2)on1 + O -> CC(=O)c1cc(CO)on1 + c1ccccc1; broken C-C in CC(=O)c1cc(Cc2ccccc2)on1 380, O-H in O 496; formed C-O in CC(=O)c1cc(CO)on1 334, C-H in c1ccccc1 471; ΔH 876 - 805 = 71 kJ/mol